## Calculated geometry and vibrations of CN(C)[C@@H](O)/C=C/CO, C6H13NO2 (isolated molecules, Å, at the energy minimum)

Vibrational wavenumbers, cm⁻¹: 45, 86, 99, 119, 199, 246, 262, 276, 304, 336, 364, 385, 400, 461, 494, 544, 623, 828, 873, 952, 1004, 1026, 1050, 1071, 1086, 1100, 1123, 1135, 1192, 1194, 1238, 1268, 1302, 1314, 1328, 1367, 1398, 1422, 1440, 1443, 1470, 1492, 1508, 1511, 1513, 1526, 1722, 2964, 2975, 3013, 3024, 3078, 3087, 3095, 3124, 3139, 3145, 3156, 3809, 3832
Zero-point energy: 120.9 kcal/mol
Entropy at 298.15 K (vibrations below 60 cm^-1 counted as 60): 425.7 J/(mol K)
Rotational constants (GHz): 2.762, 0.766, 0.692

22
CN(C)[C@@H](O)/C=C/CO C6H13NO2
C 1.014 1.935 0.914
H -2.352 -2.216 1.120
H 1.039 3.015 1.047
H 0.307 1.517 1.642
H 2.624 0.787 -1.414
H 0.893 -0.912 1.029
H -0.533 -3.992 -0.055
H -0.814 3.119 -0.529
C 0.879 0.254 -0.845
H 2.006 1.537 1.116
O -1.410 -3.764 0.264
C -1.329 -2.468 0.844
C -0.724 2.053 -0.728
H -0.726 -2.481 1.755
H 0.395 0.124 -1.819
N 0.641 1.639 -0.463
H -1.316 -1.344 -1.051
H -1.459 1.524 -0.105
C -0.777 -1.465 -0.116
C 0.340 -0.772 0.106
O 2.269 0.032 -0.938
H -0.967 1.878 -1.775